## Conformers (computed, isolated molecules, atoms numbered as in the SMILES, hydrogens last, ±0.1 kcal/mol)

### O=C(O)CNC(=O)NCC(=O)O

conformer: shape, relative energy (kcal/mol)
1: O1-C2-O3-H13 0°; O1-C2-C4-N5 10°; C2-C4-N5-C6 78°; C4-N5-C6-O7 16°; N5-C6-N8-C9 -172°, 0.00
2: O1-C2-O3-H13 0°; O1-C2-C4-N5 4°; C2-C4-N5-C6 -171°; C4-N5-C6-O7 -2°; N5-C6-N8-C9 -179°; hydrogen bond O12-H···O7 1.75 Å, 0.01
3: O1-C2-O3-H13 -179°; O1-C2-C4-N5 -121°; C2-C4-N5-C6 -77°; C4-N5-C6-O7 4°; N5-C6-N8-C9 -164°; hydrogen bond O3-H···O7 1.77 Å, 2.28
4: O1-C2-O3-H13 -180°; O1-C2-C4-N5 -120°; C2-C4-N5-C6 -75°; C4-N5-C6-O7 0°; N5-C6-N8-C9 10°; hydrogen bond O3-H···O7 1.75 Å, 2.30
5: O1-C2-O3-H13 0°; O1-C2-C4-N5 -3°; C2-C4-N5-C6 164°; C4-N5-C6-O7 -168°; N5-C6-N8-C9 167°, 2.57

### OC[C@H]1CCC[C@H](S)O1

1: H10-O1-C2-C3 51°; O1-C2-C3-C4 180°; C6-C7-S8-H21 174°; C2 on C3 equatorial; S8 on C7 axial, 0.00
2: H10-O1-C2-C3 49°; O1-C2-C3-C4 178°; C6-C7-S8-H21 -41°; C2 on C3 equatorial; S8 on C7 axial, 0.89
3: H10-O1-C2-C3 -56°; O1-C2-C3-C4 -61°; C6-C7-S8-H21 -38°; C2 on C3 equatorial; S8 on C7 axial, 1.07
4: H10-O1-C2-C3 176°; O1-C2-C3-C4 62°; C6-C7-S8-H21 173°; C2 on C3 equatorial; S8 on C7 axial, 2.16
5: H10-O1-C2-C3 167°; O1-C2-C3-C4 167°; C6-C7-S8-H21 178°; C2 on C3 equatorial; S8 on C7 axial, 3.16

### CC[C@](N)(O)CCl

1: C1-C2-C3-N4 180°; C2-C3-N4-H13 -63°; C2-C3-O5-H15 -174°; C2-C3-C6-Cl7 178°, 0.00
2: C1-C2-C3-N4 -64°; C2-C3-N4-H13 -53°; C2-C3-O5-H15 -67°; C2-C3-C6-Cl7 62°, 0.35
3: C1-C2-C3-N4 56°; C2-C3-N4-H13 77°; C2-C3-O5-H15 157°; C2-C3-C6-Cl7 -65°, 0.96
4: C1-C2-C3-N4 62°; C2-C3-N4-H13 165°; C2-C3-O5-H15 87°; C2-C3-C6-Cl7 -173°, 2.08
5: C1-C2-C3-N4 176°; C2-C3-N4-H13 164°; C2-C3-O5-H15 86°; C2-C3-C6-Cl7 -171°, 2.15

### CCO[C@H]1CC[C@H]1C#N

1: C1-C2-O3-C4 176°; C2-O3-C4-C5 -177°, 0.00
2: C1-C2-O3-C4 172°; C2-O3-C4-C5 172°, 0.93
3: C1-C2-O3-C4 73°; C2-O3-C4-C5 168°, 1.22
4: C1-C2-O3-C4 179°; C2-O3-C4-C5 71°, 1.27

### CCO[C@H]1CC[C@@H]1C#N

1: C1-C2-O3-C4 -180°; C2-O3-C4-C5 -180°, 0.00
2: C1-C2-O3-C4 -178°; C2-O3-C4-C5 78°, 0.85
3: C1-C2-O3-C4 77°; C2-O3-C4-C5 165°, 1.01
4: C1-C2-O3-C4 -70°; C2-O3-C4-C5 93°, 1.82
5: C1-C2-O3-C4 79°; C2-O3-C4-C5 82°, 2.07

### O=C(NCF)c1cccc(C(F)(F)F)c1

1: O1-C2-N3-C4 9°; C2-N3-C4-F5 93°; O1-C2-C6-C7 23°; C9-C10-C11-F12 157°, 0.00
2: O1-C2-N3-C4 9°; C2-N3-C4-F5 94°; O1-C2-C6-C7 -154°; C9-C10-C11-F12 -24°, 0.34
3: O1-C2-N3-C4 -169°; C2-N3-C4-F5 -97°; O1-C2-C6-C7 -137°; C9-C10-C11-F12 -28°, 2.09
4: O1-C2-N3-C4 147°; C2-N3-C4-F5 -71°; O1-C2-C6-C7 -42°; C9-C10-C11-F12 -149°, 2.83
5: O1-C2-N3-C4 146°; C2-N3-C4-F5 -72°; O1-C2-C6-C7 133°; C9-C10-C11-F12 -87°, 3.29